Conformers, calculated (isolated molecules, atoms numbered as in the SMILES, hydrogens last, from a machine-learned potential, ±0.1 kcal/mol)

CCOCc1ccco1:

conformer: shape | energy above the lowest (kcal/mol)
- 1: C1-C2-O3-C4 -178°; C2-O3-C4-C5 -66°; O3-C4-C5-C6 113° | 0.00
- 2: C1-C2-O3-C4 179°; C2-O3-C4-C5 180°; O3-C4-C5-C6 0° | 0.87
- 3: C1-C2-O3-C4 -66°; C2-O3-C4-C5 -57°; O3-C4-C5-C6 -79° | 1.29
- 4: C1-C2-O3-C4 98°; C2-O3-C4-C5 -64°; O3-C4-C5-C6 -86° | 1.51
- 5: C1-C2-O3-C4 -76°; C2-O3-C4-C5 -176°; O3-C4-C5-C6 1° | 2.13

C=CC/C(=N/O)OC:

- 1: C1-C2-C3-C4 -121°; C2-C3-C4-N5 120°; C4-N5-O6-H14 -179°; C3-C4-O7-C8 145° | 0.00
- 2: C1-C2-C3-C4 -112°; C2-C3-C4-N5 -109°; C4-N5-O6-H14 178°; C3-C4-O7-C8 -141° | 0.09
- 3: C1-C2-C3-C4 -10°; C2-C3-C4-N5 107°; C4-N5-O6-H14 -179°; C3-C4-O7-C8 -17° | 0.22
- 4: C1-C2-C3-C4 10°; C2-C3-C4-N5 -109°; C4-N5-O6-H14 1°; C3-C4-O7-C8 23° | 0.49
- 5: C1-C2-C3-C4 -130°; C2-C3-C4-N5 -106°; C4-N5-O6-H14 179°; C3-C4-O7-C8 22° | 0.54

C=CC/C(=N\O)OC:

- 1: C1-C2-C3-C4 -116°; C2-C3-C4-N5 -82°; C4-N5-O6-H14 -177°; C3-C4-O7-C8 -177° | 0.00
- 2: C1-C2-C3-C4 -118°; C2-C3-C4-N5 96°; C4-N5-O6-H14 179°; C3-C4-O7-C8 177° | 0.38
- 3: C1-C2-C3-C4 6°; C2-C3-C4-N5 -88°; C4-N5-O6-H14 -178°; C3-C4-O7-C8 -178° | 0.46
- 4: C1-C2-C3-C4 124°; C2-C3-C4-N5 -172°; C4-N5-O6-H14 179°; C3-C4-O7-C8 -180° | 0.93
- 5: C1-C2-C3-C4 -6°; C2-C3-C4-N5 107°; C4-N5-O6-H14 180°; C3-C4-O7-C8 -28° | 6.58